# Reaction enthalpies from bond strengths, calculated (isolated molecules, 298.15 K, bond dissociation enthalpies in kJ/mol, ±2 kJ/mol)

C=CC=NC[N+](=O)[O-] + chlorine (ClCl) → hydrogen chloride (Cl) + C=CC=NC(Cl)[N+](=O)[O-]; broken H-C in C=CC=NC[N+](=O)[O-] 343, Cl-Cl in chlorine (ClCl) 242; formed H-Cl in hydrogen chloride (Cl) 431, C-Cl in C=CC=NC(Cl)[N+](=O)[O-] 269; ΔH 585 - 700 = -115 kJ/mol

CNc1ncnc(S)n1 + chlorine (ClCl) → hydrogen chloride (Cl) + CNc1nc(S)nc(Cl)n1; broken H-C in CNc1ncnc(S)n1 450, Cl-Cl in chlorine (ClCl) 242; formed H-Cl in hydrogen chloride (Cl) 431, C-Cl in CNc1nc(S)nc(Cl)n1 389; ΔH 692 - 820 = -128 kJ/mol

C#CC1CCNCN1 + methane (C) → propyne (C#CC) + C1CNCNC1; broken C-C in C#CC1CCNCN1 487, C-H in methane (C) 438; formed C-C in propyne (C#CC) 528, C-H in C1CNCNC1 385; ΔH 925 - 913 = 12 kJ/mol